Calculated reaction enthalpies from bond strengths (gas phase, 298.15 K, bond dissociation enthalpies in kcal/mol, ±0.5 kcal/mol):

CN(C)c1cccnn1 + S (hydrogen sulfide) -> CN(C)c1ccc(S)nn1 + [H][H] (hydrogen); broken C-H in CN(C)c1cccnn1 109.6, S-H in S (hydrogen sulfide) 90.9; formed C-S in CN(C)c1ccc(S)nn1 86.1, H-H in [H][H] (hydrogen) 104.1; ΔH 200.5 - 190.2 = 10.3 kcal/mol

COc1ccc(C)nn1 + S (hydrogen sulfide) -> CS (methanethiol) + Cc1ccc(O)nn1; broken C-O in COc1ccc(C)nn1 75.2, S-H in S (hydrogen sulfide) 90.9; formed C-S in CS (methanethiol) 74.4, O-H in Cc1ccc(O)nn1 98.4; ΔH 166.1 - 172.8 = -6.7 kcal/mol

CSc1ccc(C)nn1 + OO (hydrogen peroxide) -> CSc1ccc(O)nn1 + CO (methanol); broken C-C in CSc1ccc(C)nn1 101.8, O-O in OO (hydrogen peroxide) 50.1; formed C-O in CSc1ccc(O)nn1 115.1, C-O in CO (methanol) 91.8; ΔH 151.9 - 206.9 = -55.0 kcal/mol